Calculated enthalpies of homolysis of CP(C)CPC1CCC1 (isolated molecules, 298.15 K, from a machine-learned potential, ±2 kJ/mol):

bond: radicals formed | enthalpy of homolysis (kJ/mol)
C-H: CP(C)CPC1C[CH]C1 + [H] | 418
C-H: CP(C)CPC1[CH]CC1 + [H] | 414
C-H: [CH2]P(C)CPC1CCC1 + [H] | 409
C-H: CP(C)CP[C]1CCC1 + [H] | 395
C-H: CP(C)[CH]PC1CCC1 + [H] | 384
P-H: CP(C)C[P]C1CCC1 + [H] | 333
C-P: [CH3] + C[P]CPC1CCC1 | 309
C-P: CP(C)C[PH] + [CH]1CCC1 | 301
C-P: C[P]C + [CH2]PC1CCC1 | 292
C-P: [CH2]P(C)C + [PH]C1CCC1 | 286